**Electron affinities of radicals (calculated, isolated molecules, 298.15 K, ±1.8 kJ/mol)**

radical,anion,electron affinity (kJ/mol)
CC1CC[N]CN1,CC1CC[N-]CN1,99
CC1CCNC[N]1,CC1CCNC[N-]1,104